## Electron affinities of radicals (computed, gas phase, 298.15 K, from a machine-learned potential, ±0.03 eV)

radical	anion	electron affinity (eV)
[O]S(=O)(=O)Oc1ccc(C(F)(F)F)cc1	O=S(=O)([O-])Oc1ccc(C(F)(F)F)cc1	5.392